## Electron affinities of radicals, calculated (isolated molecules, 298.15 K, from a machine-learned potential, ±0.5 kcal/mol)

| radical | anion | electron affinity (kcal/mol) |
| --- | --- | --- |
| [CH2]C(=O)Cc1cc[nH]c(=O)c1 | [CH2-]C(=O)Cc1cc[nH]c(=O)c1 | 53.2 |
| [CH2]C(=O)c1cc[nH]c(=O)c1 | [CH2-]C(=O)c1cc[nH]c(=O)c1 | 54.8 |
| [CH2]C(=O)Oc1cc[nH]c(=O)c1 | [CH2-]C(=O)Oc1cc[nH]c(=O)c1 | 57.5 |
| CC(=O)[CH]c1cc[nH]c(=O)c1 | CC(=O)[CH-]c1cc[nH]c(=O)c1 | 59.9 |
| CC(C)(C)C1=CC(=O)[N]C=C1 | CC(C)(C)c1cc[n-]c(=O)c1 | 61.9 |
| CC(C)C1=CC(=O)[N]C=C1 | CC(C)c1cc[n-]c(=O)c1 | 62.0 |
| COC1=CC(=O)[N]C=C1 | COc1cc[n-]c(=O)c1 | 63.0 |
| C[Si](C)(C)C1=CC(=O)[N]C=C1 | C[Si](C)(C)c1cc[n-]c(=O)c1 | 63.6 |
| COc1ccc(C2=CC(=O)[N]C=C2)cc1 | COc1ccc(-c2cc[n-]c(=O)c2)cc1 | 64.2 |
| CSC1=CC(=O)[N]C=C1 | CSc1cc[n-]c(=O)c1 | 64.7 |
| CC#CC1=CC(=O)[N]C=C1 | CC#Cc1cc[n-]c(=O)c1 | 65.1 |
| CP(C)C1=CC(=O)[N]C=C1 | CP(C)c1cc[n-]c(=O)c1 | 65.5 |
| COC(=O)C1=CC(=O)[N]C=C1 | COC(=O)c1cc[n-]c(=O)c1 | 68.8 |
| CC(=O)CC1=CC(=O)[N]C=C1 | CC(=O)Cc1cc[n-]c(=O)c1 | 68.8 |
| CC(=O)C1=CC(=O)[N]C=C1 | CC(=O)c1cc[n-]c(=O)c1 | 70.1 |
| CC(=O)OC1=CC(=O)[N]C=C1 | CC(=O)Oc1cc[n-]c(=O)c1 | 70.1 |